Calculated enthalpies of isomers (isolated molecules, 298.15 K):

**C10H16O3 (±0.01 eV)**

| isomer | ΔH relative to the lowest isomer listed (eV) |
| --- | --- |
| CC(C)[C@H]1CCC(=O)[C@@H](C(=O)O)C1 | 0.000 |
| CC(C)[C@H]1CCC(=O)[C@H](C(=O)O)C1 | 0.045 |

**C8H10N2O2 (±0.02 eV)**

| isomer | ΔH relative to the lowest isomer listed (eV) |
| --- | --- |
| CC(=O)Nc1ccncc1CO | 0.000 |
| CC(=O)Oc1ccncc1CN | 0.300 |
| CN(C)c1cnccc1C(=O)O | 0.366 |
| COc1cnccc1NC(C)=O | 0.372 |
| COc1cncc(NC(C)=O)c1 | 0.452 |
| CC(C)c1cnccc1[N+](=O)[O-] | 3.169 |

**C7H13P (±0.016 eV)**

| isomer | ΔH relative to the lowest isomer listed (eV) |
| --- | --- |
| C=C(C)/C=C/P(C)C | 0.000 |
| C=C/C=C/CP(C)C | 0.093 |
| C=C[C@H]1C[C@H]1P(C)C | 0.516 |
| CP(C)/C=C\C1CC1 | 0.538 |
| CCCC#CP(C)C | 0.543 |
| C=C(C1CC1)P(C)C | 0.581 |
| CCC=C=CP(C)C | 0.625 |
| CC=C=CCP(C)C | 0.682 |

**C8H14O (±0.018 eV)**

| isomer | ΔH relative to the lowest isomer listed (eV) |
| --- | --- |
| C1CC[C@H]2OCC[C@H]2C1 | 0.000 |
| O=CC1CCCCCC1 | 0.184 |
| OC[C@H]1C[C@@H]2CCC[C@H]12 | 0.714 |
| C[C@H]1CCCC[C@@H]2O[C@H]12 | 0.865 |

**C13H12N4 (±0.03 eV)**

| isomer | ΔH relative to the lowest isomer listed (eV) |
| --- | --- |
| c1ccc2cc(CNc3nnc[nH]3)ccc2c1 | 0.000 |
| CC(C)c1cc2ncncc2c2cnncc12 | 0.384 |
| Cc1ccc(Cc2ccc3[nH]nnc3c2)cn1 | 0.477 |
| C#Cc1cc(CCCc2nccnn2)ccn1 | 2.688 |

**C16H26N2O3SSi (±0.04 eV)**

| isomer | ΔH relative to the lowest isomer listed (eV) |
| --- | --- |
| C[Si](C)(C)[C@]12CCCC[C@H]([C@@H](OC(N)=O)c3nccs3)[C@H]1OC2 | 0.000 |
| Cc1ccccc1[C@H](O)N1C[C@H]([N+](=O)[O-])SCC[C@@H]1[Si](C)(C)C | 2.841 |

**C13H19ClF3N3O2Si (±0.014 eV)**

| isomer | ΔH relative to the lowest isomer listed (eV) |
| --- | --- |
| C[Si](C)(C)c1cc(O[C@H]2C[C@@H](C(F)(F)F)[C@@H](Cl)CCO2)nnn1 | 0.000 |
| C[Si](C)(C)c1cc(O[C@H]2C[C@H](C(F)(F)F)[C@H](Cl)CCO2)nnn1 | 0.005 |
| C[Si](C)(C)c1cc(O[C@H]2C[C@H](C(F)(F)F)[C@@H](Cl)CCO2)nnn1 | 0.084 |
| C[Si](C)(C)c1cc(O[C@H]2C[C@@H](C(F)(F)F)[C@H](Cl)CCO2)nnn1 | 0.139 |

**C14H11N3O2S (±0.04 eV)**

| isomer | ΔH relative to the lowest isomer listed (eV) |
| --- | --- |
| N#CCSc1cccc(Oc2ccccn2)c1C(N)=O | 0.000 |
| O=S(=O)(Nc1cc2ccncc2cn1)c1ccccc1 | 0.100 |
| O=S(=O)(Nc1ccc2cncnc2c1)c1ccccc1 | 0.119 |
| O=S(=O)(Nc1ccc2ccccc2c1)c1ccncn1 | 0.273 |
| O=S(=O)(Nc1ccc2ccccc2c1)c1cnccn1 | 0.472 |
| O=S(=O)(Nc1cccc2ccnnc12)c1ccccc1 | 0.996 |